Enthalpies of homolysis of CN(C)c1cccc(S(=O)(=O)NCS)c1, calculated (isolated molecules, 298.15 K, ±3 kJ/mol)

{"bond": "C-S", "radicals_formed": "[CH2]NS(=O)(=O)c1cccc(N(C)C)c1 + sulfanyl radical, [SH]", "enthalpy_of_homolysis_kj_per_mol": 291}
{"bond": "C-N", "radicals_formed": "methyl radical, [CH3] + C[N]c1cccc(S(=O)(=O)NCS)c1", "enthalpy_of_homolysis_kj_per_mol": 301}
{"bond": "N-S", "radicals_formed": "CN(C)c1cccc([S](=O)=O)c1 + [NH]CS", "enthalpy_of_homolysis_kj_per_mol": 303}
{"bond": "C-N", "radicals_formed": "CN(C)c1cccc(S([NH])(=O)=O)c1 + [CH2]S", "enthalpy_of_homolysis_kj_per_mol": 346}
{"bond": "C-S", "radicals_formed": "CN(C)c1c[c]ccc1 + O=[S](=O)NCS", "enthalpy_of_homolysis_kj_per_mol": 362}
{"bond": "S-H", "radicals_formed": "CN(C)c1cccc(S(=O)(=O)NC[S])c1 + hydrogen atom, [H]", "enthalpy_of_homolysis_kj_per_mol": 367}
{"bond": "C-H", "radicals_formed": "[CH2]N(C)c1cccc(S(=O)(=O)NCS)c1 + hydrogen atom, [H]", "enthalpy_of_homolysis_kj_per_mol": 380}
{"bond": "C-H", "radicals_formed": "CN(C)c1cccc(S(=O)(=O)N[CH]S)c1 + hydrogen atom, [H]", "enthalpy_of_homolysis_kj_per_mol": 384}
{"bond": "C-N", "radicals_formed": "C[N]C + O=S(=O)(NCS)c1c[c]ccc1", "enthalpy_of_homolysis_kj_per_mol": 401}
{"bond": "N-H", "radicals_formed": "CN(C)c1cccc(S(=O)(=O)[N]CS)c1 + hydrogen atom, [H]", "enthalpy_of_homolysis_kj_per_mol": 430}
{"bond": "C-H", "radicals_formed": "CN(C)c1[c]ccc(S(=O)(=O)NCS)c1 + hydrogen atom, [H]", "enthalpy_of_homolysis_kj_per_mol": 467}
{"bond": "C-H", "radicals_formed": "CN(C)c1c[c]cc(S(=O)(=O)NCS)c1 + hydrogen atom, [H]", "enthalpy_of_homolysis_kj_per_mol": 471}
{"bond": "C-H", "radicals_formed": "CN(C)c1[c]c(S(=O)(=O)NCS)ccc1 + hydrogen atom, [H]", "enthalpy_of_homolysis_kj_per_mol": 473}
{"bond": "C-H", "radicals_formed": "CN(C)c1cc[c]c(S(=O)(=O)NCS)c1 + hydrogen atom, [H]", "enthalpy_of_homolysis_kj_per_mol": 483}